A distorted molecule, calculated positions (Å) and forces (eV/Å, ±0.009). Atoms in the order of the SMILES, hydrogens last

# Clc1ccc(C2=NOCC2)cc1

Energy above the relaxed shape: 0.505 eV

atom  x (Å)   y (Å)   z (Å)   Fx (eV/Å)  Fy (eV/Å)  Fz (eV/Å)
Cl1   -4.259  -1.895  -1.335  -0.663     -0.284     -0.087
C2    -2.769  -1.284  -0.777  -0.007     0.791      -1.634
C3    -2.025  -0.487  -1.640  1.495      -0.304     1.196
C4    -0.764  -0.041  -1.200  -1.364     0.322      -0.281
C5    -0.332  -0.278  0.093   -0.213     -0.334     -0.696
C6    0.920   0.248   0.528   2.066      -0.917     2.687
N7    1.467   -0.130  1.681   -1.006     0.585      -1.641
O8    2.709   0.451   1.827   0.213      0.701      -0.032
C9    2.857   1.558   0.840   -0.308     -2.714     -0.149
C10   1.858   1.079   -0.242  -0.685     4.179      -0.015
C11   -1.107  -1.093  0.893   0.469      0.086      1.868
C12   -2.317  -1.562  0.473   -1.245     -1.794     2.022
H13   -2.326  -0.273  -2.625  -0.532     0.159      -0.903
H14   -0.199  0.608   -1.830  0.326      0.190      -0.445
H15   2.604   2.472   1.340   -0.279     0.479      0.060
H16   3.903   1.521   0.545   -0.128     0.216      -0.067
H17   2.296   0.599   -1.077  0.538      -0.704     -0.727
H18   1.341   2.034   -0.639  0.605      -1.529     0.320
H19   -0.761  -1.280  1.920   -0.221     -0.043     -0.585
H20   -2.955  -2.210  1.150   0.937      0.916      -0.893